Bond dissociation enthalpies, calculated (gas phase, 298.15 K, some bonds left out, from a machine-learned potential, ±0.02 eV)

**N#CCCC(=O)Oc1ccccc1**

| bond | radicals formed | bond dissociation enthalpy (eV) |
| --- | --- | --- |
| C-C | [C]#N + [CH2]CC(=O)Oc1ccccc1 | 5.218 |
| C-H | N#CCCC(=O)Oc1[c]cccc1 + [H] (hydrogen atom) | 4.937 |
| C-H | N#CCCC(=O)Oc1cc[c]cc1 + [H] (hydrogen atom) | 4.923 |
| C-H | N#CCCC(=O)Oc1c[c]ccc1 + [H] (hydrogen atom) | 4.909 |
| C-O | N#CCCC([O])=O + [c]1ccccc1 (phenyl radical) | 4.436 |
| C-H | N#CC[CH]C(=O)Oc1ccccc1 + [H] (hydrogen atom) | 4.171 |
| C-H | N#C[CH]CC(=O)Oc1ccccc1 + [H] (hydrogen atom) | 4.056 |
| C-C | [CH2]C#N + [CH2]C(=O)Oc1ccccc1 | 3.435 |
| C-O | N#CCC[C]=O + [O]c1ccccc1 (phenoxy radical) | 3.345 |

**NC(=O)CC(=O)Oc1ccccc1**

| bond | radicals formed | bond dissociation enthalpy (eV) |
| --- | --- | --- |
| C-H | NC(=O)CC(=O)Oc1[c]cccc1 + [H] (hydrogen atom) | 4.979 |
| N-H | [NH]C(=O)CC(=O)Oc1ccccc1 + [H] (hydrogen atom) | 4.971 |
| C-H | NC(=O)CC(=O)Oc1cc[c]cc1 + [H] (hydrogen atom) | 4.922 |
| C-H | NC(=O)CC(=O)Oc1c[c]ccc1 + [H] (hydrogen atom) | 4.907 |
| C-O | NC(=O)CC([O])=O + [c]1ccccc1 (phenyl radical) | 4.442 |
| C-N | [NH2] (amino radical) + O=[C]CC(=O)Oc1ccccc1 | 4.405 |
| C-H | NC(=O)[CH]C(=O)Oc1ccccc1 + [H] (hydrogen atom) | 4.030 |
| C-C | N[C]=O + [CH2]C(=O)Oc1ccccc1 | 3.642 |
| C-O | NC(=O)C[C]=O + [O]c1ccccc1 (phenoxy radical) | 3.355 |

**Nc1ccc(CC(=O)Oc2ccccc2)cc1**

| bond | radicals formed | bond dissociation enthalpy (eV) |
| --- | --- | --- |
| C-H | Nc1ccc(CC(=O)Oc2[c]cccc2)cc1 + [H] (hydrogen atom) | 4.941 |
| C-H | Nc1ccc(CC(=O)Oc2cc[c]cc2)cc1 + [H] (hydrogen atom) | 4.914 |
| C-H | Nc1[c]cc(CC(=O)Oc2ccccc2)cc1 + [H] (hydrogen atom) | 4.911 |
| C-H | Nc1c[c]c(CC(=O)Oc2ccccc2)cc1 + [H] (hydrogen atom) | 4.897 |
| C-H | Nc1ccc(CC(=O)Oc2c[c]ccc2)cc1 + [H] (hydrogen atom) | 4.892 |
| C-N | [NH2] (amino radical) + O=C(Cc1cc[c]cc1)Oc1ccccc1 | 4.525 |
| C-O | Nc1ccc(CC([O])=O)cc1 + [c]1ccccc1 (phenyl radical) | 4.334 |
| C-C | Nc1cc[c]cc1 + [CH2]C(=O)Oc1ccccc1 | 4.323 |
| N-H | [NH]c1ccc(CC(=O)Oc2ccccc2)cc1 + [H] (hydrogen atom) | 3.939 |
| C-H | Nc1ccc([CH]C(=O)Oc2ccccc2)cc1 + [H] (hydrogen atom) | 3.546 |
| C-O | Nc1ccc(C[C]=O)cc1 + [O]c1ccccc1 (phenoxy radical) | 3.311 |

**O=C(CC1CCC1)Oc1ccccc1**

| bond | radicals formed | bond dissociation enthalpy (eV) |
| --- | --- | --- |
| C-H | O=C(CC1CCC1)Oc1[c]cccc1 + [H] (hydrogen atom) | 4.929 |
| C-H | O=C(CC1CCC1)Oc1cc[c]cc1 + [H] (hydrogen atom) | 4.915 |
| C-H | O=C(CC1CCC1)Oc1c[c]ccc1 + [H] (hydrogen atom) | 4.894 |
| C-H | O=C(CC1[CH]CC1)Oc1ccccc1 + [H] (hydrogen atom) | 4.356 |
| C-O | [O]C(=O)CC1CCC1 + [c]1ccccc1 (phenyl radical) | 4.348 |
| C-H | O=C(CC1C[CH]C1)Oc1ccccc1 + [H] (hydrogen atom) | 4.340 |
| C-H | O=C(C[C]1CCC1)Oc1ccccc1 + [H] (hydrogen atom) | 4.283 |
| C-H | O=C([CH]C1CCC1)Oc1ccccc1 + [H] (hydrogen atom) | 4.040 |
| C-C | [CH2]C(=O)Oc1ccccc1 + [CH]1CCC1 | 3.786 |
| C-O | O=[C]CC1CCC1 + [O]c1ccccc1 (phenoxy radical) | 3.310 |

**O=C(CCCO)Oc1ccccc1**

| bond | radicals formed | bond dissociation enthalpy (eV) |
| --- | --- | --- |
| C-H | O=C(CCCO)Oc1[c]cccc1 + [H] (hydrogen atom) | 4.965 |
| C-H | O=C(CCCO)Oc1cc[c]cc1 + [H] (hydrogen atom) | 4.915 |
| C-H | O=C(CCCO)Oc1c[c]ccc1 + [H] (hydrogen atom) | 4.882 |
| O-H | [O]CCCC(=O)Oc1ccccc1 + [H] (hydrogen atom) | 4.557 |
| C-O | [O]C(=O)CCCO + [c]1ccccc1 (phenyl radical) | 4.377 |
| C-H | O=C(C[CH]CO)Oc1ccccc1 + [H] (hydrogen atom) | 4.316 |
| C-H | O=C(CC[CH]O)Oc1ccccc1 + [H] (hydrogen atom) | 4.152 |
| C-O | [CH2]CCC(=O)Oc1ccccc1 + [OH] (hydroxyl radical) | 4.149 |
| C-H | O=C([CH]CCO)Oc1ccccc1 + [H] (hydrogen atom) | 4.083 |
| C-C | [CH2]CC(=O)Oc1ccccc1 + [CH2]O | 3.808 |
| C-C | [CH2]C(=O)Oc1ccccc1 + [CH2]CO | 3.797 |
| C-O | O=[C]CCCO + [O]c1ccccc1 (phenoxy radical) | 3.337 |

**O=C(CO)Oc1ccccc1**

| bond | radicals formed | bond dissociation enthalpy (eV) |
| --- | --- | --- |
| C-H | O=C(CO)Oc1[c]cccc1 + [H] (hydrogen atom) | 4.983 |
| C-H | O=C(CO)Oc1cc[c]cc1 + [H] (hydrogen atom) | 4.922 |
| C-H | O=C(CO)Oc1c[c]ccc1 + [H] (hydrogen atom) | 4.906 |
| O-H | [O]CC(=O)Oc1ccccc1 + [H] (hydrogen atom) | 4.756 |
| C-O | [O]C(=O)CO + [c]1ccccc1 (phenyl radical) | 4.480 |
| C-O | [CH2]C(=O)Oc1ccccc1 + [OH] (hydroxyl radical) | 3.935 |
| C-H | O=C([CH]O)Oc1ccccc1 + [H] (hydrogen atom) | 3.663 |
| C-O | O=[C]CO + [O]c1ccccc1 (phenoxy radical) | 3.366 |

**O=C(COc1ccccc1)Oc1ccccc1**

| bond | radicals formed | bond dissociation enthalpy (eV) |
| --- | --- | --- |
| C-H | O=C(COc1ccccc1)Oc1[c]cccc1 + [H] (hydrogen atom) | 4.953 |
| C-H | O=C(COc1cc[c]cc1)Oc1ccccc1 + [H] (hydrogen atom) | 4.933 |
| C-H | O=C(COc1ccccc1)Oc1cc[c]cc1 + [H] (hydrogen atom) | 4.917 |
| C-H | O=C(COc1ccccc1)Oc1c[c]ccc1 + [H] (hydrogen atom) | 4.901 |
| C-H | O=C(COc1c[c]ccc1)Oc1ccccc1 + [H] (hydrogen atom) | 4.887 |
| C-H | O=C(COc1[c]cccc1)Oc1ccccc1 + [H] (hydrogen atom) | 4.882 |
| C-O | [O]CC(=O)Oc1ccccc1 + [c]1ccccc1 (phenyl radical) | 4.462 |
| C-O | [O]C(=O)COc1ccccc1 + [c]1ccccc1 (phenyl radical) | 4.433 |
| C-H | O=C([CH]Oc1ccccc1)Oc1ccccc1 + [H] (hydrogen atom) | 3.877 |
| C-O | O=[C]COc1ccccc1 + [O]c1ccccc1 (phenoxy radical) | 3.308 |
| C-O | [CH2]C(=O)Oc1ccccc1 + [O]c1ccccc1 (phenoxy radical) | 2.612 |

**O=C(CS)Oc1ccccc1**

| bond | radicals formed | bond dissociation enthalpy (eV) |
| --- | --- | --- |
| C-H | O=C(CS)Oc1[c]cccc1 + [H] (hydrogen atom) | 4.975 |
| C-H | O=C(CS)Oc1cc[c]cc1 + [H] (hydrogen atom) | 4.919 |
| C-H | O=C(CS)Oc1c[c]ccc1 + [H] (hydrogen atom) | 4.900 |
| C-O | [O]C(=O)CS + [c]1ccccc1 (phenyl radical) | 4.357 |
| S-H | O=C(C[S])Oc1ccccc1 + [H] (hydrogen atom) | 3.804 |
| C-H | O=C([CH]S)Oc1ccccc1 + [H] (hydrogen atom) | 3.641 |
| C-O | O=[C]CS + [O]c1ccccc1 (phenoxy radical) | 3.270 |
| C-S | [CH2]C(=O)Oc1ccccc1 + [SH] (sulfanyl radical) | 2.998 |